Calculated isomers (isolated molecules, 298.15 K):

**C7H7NO2 (±0.8 kJ/mol)**

isomer: enthalpy above the lowest of these (kJ/mol)
- C#C/N=C\C=C/CC(=O)O: 11.7
- C#C/N=C/C=C\CC(=O)O: 8.2
- C#C/N=C\C=C\CC(=O)O: 3.3
- C#C/N=C/C=C/CC(=O)O: 0.0

**C5H10O3S2 (±1.9 kJ/mol)**

- CS(=O)(=O)[C@H]1CO[C@H](S)C1: 116.6
- CS(=O)(=O)[C@H](CS)CC=O: 110.7
- CC(=O)CSCS(C)(=O)=O: 89.4
- CSC[C@H](C(=O)O)[S@@](C)=O: 76.7
- O=C(O)CCSSCCO: 0.0

**C6H6S (±1.4 kJ/mol)**

- CC#CC=C=CS: 252.2
- C#C/C=C\C=C\S: 188.7
- C=Cc1ccsc1: 0.0

**C13H10N2O2 (±1.1 kJ/mol)**

- CC#C/C=N/OC(=O)Cc1ccc(C#N)cc1: 4.3
- CC#C/C=N\OC(=O)Cc1ccc(C#N)cc1: 0.0

**C9H13NS (±2 kJ/mol)**

- CN(C)Cc1cccc(S)c1: 53.7
- C=Cc1ncsc1CC(C)C: 44.5
- C=Cc1csc(C(C)(C)C)n1: 28.3
- CSCNc1cccc(C)c1: 18.7
- CSc1ccc(C(C)C)nc1: 10.0
- CSc1ncccc1C(C)C: 0.0

**C17H25N3O2S (±1.4 kJ/mol)**

- O=C(Nc1oncc1S[C@H]1CCN[C@@H]2C[C@H]2C1)C1CCCCC1: 54.6
- O=C(Nc1oncc1S[C@H]1CCN[C@H]2C[C@@H]2C1)C1CCCCC1: 54.5
- O=C(Nc1oncc1S[C@H]1CCN[C@H]2C[C@H]2C1)C1CCCCC1: 0.0

**C6H3ClN2O2 (±2 kJ/mol)**

- C#Cc1cc([N+](=O)[O-])c(Cl)[nH]1: 381.7
- O=Cc1cc(C=O)nc(Cl)n1: 0.0

**C5H7BrO2 (±0.8 kJ/mol)**

- C[C@H]1COC(=O)[C@H]1Br: 0.5
- C[C@H]1COC(=O)[C@@H]1Br: 0.0